Computed forces (±0.00018 hartree/bohr), one bond to hydrogen stretched or pressed. Atoms in the order of the SMILES, hydrogens last

| molecule | bond | relaxed length (bohr) | length (bohr) | force on H, away from its neighbour (hartree/bohr) | energy above the relaxed shape (hartree) |
| --- | --- | --- | --- | --- | --- |
| C[C@@H](O)[Si](C)(C)C | C1–H10 | 2.058 | 2.265 | -0.0513 | 0.0058 |
| CC/C=C\CBr | C4–H13 | 2.045 | 1.801 | 0.1288 | 0.0139 |
| N#C[C@@](O)(F)Cc1ccco1 | C9–H16 | 2.032 | 2.235 | -0.0568 | 0.0064 |
| CC(=O)O/C=C(/Cc1ccccc1)C1CC1 | C10–H24 | 2.043 | 1.799 | 0.1295 | 0.0139 |
| O=CC[C@@H]([SiH3])Cc1ccncc1 | Si5–H18 | 2.799 | 2.575 | 0.0537 | 0.0055 |
| C=C[C@@H](CN)O/C=C\CC | C9–H21 | 2.064 | 2.682 | -0.0829 | 0.0349 |
| C#CCBCc1ccccc1 | C1–H12 | 2.007 | 2.408 | -0.0932 | 0.0227 |